# Enthalpies of isomers (calculated, gas phase, 298.15 K)

## C9H7N3O (±2 kJ/mol)

isomer: enthalpy above the lowest of these (kJ/mol)
O=C(c1ccccc1)c1nc[nH]n1: 0.0
CC(=O)c1cnnc2ccncc12: 82.3
O/N=C/c1ccc2cncnc2c1: 93.6
O/N=C/c1cccc2ncncc12: 102.7
O/N=C/c1ccc2nccnc2c1: 107.1
C(=N\c1cnoc1)/c1ccncc1: 179.3

## C9H12O2 (±0.9 kJ/mol)

O=C(/C=C/[C@H]1CO1)CC1CC1: 0.0
O=C(/C=C\[C@H]1CO1)CC1CC1: 3.7

## C12H15NO (±3 kJ/mol)

CC[C@H](CO)Cc1ccc(C#N)cc1: 0.0
C=C(C)CN(C=O)Cc1ccccc1: 13.9
C=CCN(C=O)Cc1ccc(C)cc1: 21.4
C=CCN(C=O)CCc1ccccc1: 26.3
C=CC[C@H](Cc1ccc(C)cc1)N=O: 240.5
O=N[C@H](Cc1ccccc1)C1CCC1: 264.2
Cc1ccc([C@H](CC2CC2)N=O)cc1: 266.7
O=N[C@H](CCc1ccccc1)C1CC1: 270.7

## C8H10N2O3 (±1 kJ/mol)

COC(=O)[C@H](c1cc[nH]n1)[C@H]1CO1: 0.0
COC(=O)[C@H](c1cc[nH]n1)[C@@H]1CO1: 0.8

## C12H11F3O3 (±1.2 kJ/mol)

Cc1ccc([C@H]2C(=O)OC[C@@H]2OC(F)(F)F)cc1: 0.0
Cc1ccc([C@H]2C(=O)OC[C@H]2OC(F)(F)F)cc1: 2.5

## C17H27F3N4 (±1.4 kJ/mol)

Nc1c[nH]cc1CC[C@H]1[C@H](N)[C@@H]2CCNCCC[C@H]2[C@]1(F)C(F)F: 0.0
Nc1c[nH]cc1CC[C@H]1[C@H](N)[C@H]2CCNCCC[C@@H]2[C@@]1(F)C(F)F: 2.9
Nc1c[nH]cc1CC[C@H]1[C@H](N)[C@@H]2CCNCCC[C@@H]2[C@]1(F)C(F)F: 17.0
Nc1c[nH]cc1CC[C@H]1[C@H](N)[C@@H]2CCNCCC[C@H]2[C@@]1(F)C(F)F: 19.1

## C12H20N2O2S (±3 kJ/mol)

O=C(O[C@H]1NCC[C@@H]2NCCC[C@H]21)C1CSC1: 0.0
CC[C@]1(C(=O)O)CCCN[C@H]1/C=N/[C@H]1CCS1: 16.0
CN(C)CC(C)(C)c1cncc(S(C)(=O)=O)c1: 63.5
C#C[C@]1(S(N)(=O)=O)C[C@H]2CCCNCC[C@@H]2C1: 166.1
C[C@H](CCOc1cnoc1)[C@H]1C[C@@H](CN)CS1: 175.8

## C11H15ClOSi (±1 kJ/mol)

C[Si](C)(C)[C@H]1O[C@@H]1c1ccc(Cl)cc1: 0.0
C[Si](C)(C)[C@H]1O[C@H]1c1ccc(Cl)cc1: 6.0